Reaction enthalpies from bond strengths (computed, isolated molecules, 298.15 K, bond dissociation enthalpies in kJ/mol, machine-learned potential, ±2 kJ/mol)

C=Cc1ccnc(C)n1 + ClCl → Cl + C=Cc1nc(C)ncc1Cl: ΔH -115 kJ/mol
  broken: H-C in C=Cc1ccnc(C)n1 478, Cl-Cl in ClCl 242
  formed: H-Cl in Cl 431, C-Cl in C=Cc1nc(C)ncc1Cl 404